## Geometry and vibrations (calculated, gas phase, Å, at the energy minimum)

### C=C[C@@H]1CCC[C@@H](COc2ccccc2Cl)C1, C15H19ClO

36
C15H19ClO
C 1.00 2.98 -0.08
H -2.79 0.10 0.49
C 0.49 -3.04 2.52
H -2.76 -2.06 1.69
H -2.70 -1.58 -2.06
C -2.37 -2.00 0.67
H -4.06 -0.93 -0.12
H -2.64 -2.93 0.16
H -0.56 -1.02 1.29
C -2.41 -0.70 -1.48
C 3.78 2.86 -0.05
H 0.71 -2.10 3.00
O 1.01 0.75 -1.04
H -0.53 -0.69 -2.52
H -0.46 -4.06 0.96
H -0.08 3.04 -0.09
H 4.86 2.79 -0.04
C -2.98 -0.82 -0.07
C -0.88 -0.62 -1.49
H -0.72 0.89 0.07
C 1.75 4.06 0.40
C -0.84 -1.91 0.72
H 0.89 -3.93 2.98
C -0.25 -3.10 1.41
H -0.50 -2.72 -1.24
C 3.04 1.80 -0.53
Cl 3.85 0.38 -1.10
C -0.41 0.73 -0.96
C -0.28 -1.79 -0.70
H -2.83 0.17 -1.99
C 3.13 4.00 0.42
H 1.23 4.94 0.76
H -0.83 1.53 -1.58
H 3.71 4.84 0.79
C 1.64 1.84 -0.55
H 0.81 -1.69 -0.66

Harmonic vibrations (cm^-1): 17, 25, 63, 68, 91, 114, 159, 181, 198, 230, 267, 271, 282, 322, 366, 391, 422, 441, 450, 487, 497, 536, 555, 604, 635, 673, 709, 728, 758, 797, 834, 849, 856, 871, 893, 912, 934, 946, 965, 978, 987, 1003, 1019, 1042, 1062, 1070, 1073, 1079, 1098, 1119, 1137, 1156, 1175, 1178, 1198, 1222, 1256, 1282, 1293, 1296, 1298, 1309, 1324, 1327, 1333, 1344, 1370, 1382, 1390, 1391, 1400, 1437, 1464, 1481, 1486, 1488, 1499, 1508, 1516, 1532, 1626, 1641, 1692, 3006, 3010, 3014, 3023, 3024, 3028, 3043, 3065, 3068, 3075, 3081, 3096, 3127, 3142, 3191, 3204, 3216, 3222, 3233
Zero-point energy: 8.383 eV
Entropy at 298.15 K (vibrations below 60 cm^-1 counted as 60): 533.7 J/(mol K)
Rotational constants (GHz): 0.644, 0.233, 0.207

### c1ccc2c(Cc3cccc4ocnc34)[nH]nc2c1, C15H11N3O

30
C15H11N3O
N 2.29 1.55 0.47
C 0.33 -1.45 -0.39
N 1.69 0.37 0.66
C 1.06 -0.14 -0.41
H -2.31 -1.56 -1.15
C -0.84 -1.33 1.85
H -4.15 -1.38 2.74
H 1.00 -2.23 -0.02
C -3.34 -1.48 0.73
H 1.00 2.10 -4.53
C -2.19 -1.49 -0.08
H -4.31 -1.53 0.25
O -1.61 -1.23 3.94
C -1.99 -1.32 2.63
H 3.02 3.74 -1.10
C 2.03 1.82 -0.82
C 1.25 0.79 -1.43
H 2.33 3.88 -3.47
C 1.27 2.00 -3.49
C 0.87 0.89 -2.79
C -3.27 -1.39 2.11
H 0.26 -1.10 4.81
H 0.29 0.11 -3.27
C 2.04 3.03 -2.88
C -0.25 -1.18 3.87
N 0.27 -1.24 2.70
C 2.43 2.96 -1.56
C -0.91 -1.43 0.46
H 0.06 -1.71 -1.41
H 1.69 -0.06 1.58

Harmonic vibrations (cm^-1): 27, 42, 70, 133, 152, 200, 221, 230, 270, 281, 337, 436, 461, 467, 494, 532, 557, 576, 584, 611, 619, 638, 657, 711, 747, 760, 765, 770, 777, 788, 820, 852, 860, 886, 900, 912, 932, 941, 960, 983, 987, 1007, 1036, 1066, 1097, 1134, 1149, 1164, 1171, 1172, 1201, 1218, 1269, 1276, 1292, 1329, 1336, 1344, 1377, 1380, 1418, 1433, 1467, 1478, 1487, 1531, 1535, 1564, 1574, 1595, 1649, 1670, 1679, 3042, 3105, 3174, 3181, 3185, 3199, 3203, 3209, 3226, 3279, 3564
Zero-point energy: 6.349 eV
Entropy at 298.15 K (vibrations below 60 cm^-1 counted as 60): 483.7 J/(mol K)
Rotational constants (GHz): 0.879, 0.231, 0.199

### SCc1cccc(Cc2ccccc2)c1, C14H14S

29
C14H14S
H -0.15 -1.29 -3.09
H 2.31 -4.19 -1.12
C 0.59 -1.54 -2.33
C 0.40 2.54 0.28
H -3.61 1.00 2.41
C 2.47 -2.17 -0.40
H 2.41 -0.09 0.12
H 3.21 -2.42 0.36
H 0.17 3.87 1.95
H 1.43 1.55 -1.88
C 1.97 -3.17 -1.23
H -1.50 -0.19 -0.30
H -0.12 0.95 -2.46
C 1.03 -2.85 -2.20
H -1.41 -1.40 2.57
C 2.03 -0.87 -0.53
C -1.27 2.28 1.99
H -3.39 -0.23 1.18
C -0.06 1.40 -0.37
C -0.20 2.98 1.45
H 1.24 3.08 -0.14
H -1.73 2.62 2.91
C -1.75 1.13 1.36
H 0.63 -3.62 -2.84
S -2.35 -0.77 3.29
C -2.88 0.35 1.95
C -1.14 0.70 0.19
C 0.59 0.89 -1.63
C 1.08 -0.53 -1.50

Harmonic vibrations (cm^-1): 11, 15, 21, 57, 106, 183, 201, 223, 272, 277, 318, 384, 409, 441, 467, 504, 558, 582, 628, 638, 698, 710, 717, 742, 780, 794, 817, 835, 859, 898, 918, 925, 936, 959, 987, 992, 1005, 1014, 1018, 1019, 1050, 1098, 1112, 1172, 1178, 1180, 1193, 1195, 1199, 1228, 1262, 1290, 1306, 1338, 1346, 1354, 1367, 1473, 1482, 1485, 1493, 1526, 1532, 1632, 1639, 1653, 1657, 2701, 3039, 3070, 3083, 3126, 3153, 3170, 3171, 3172, 3180, 3186, 3195, 3199, 3207
Zero-point energy: 6.448 eV
Entropy at 298.15 K (vibrations below 60 cm^-1 counted as 60): 489.0 J/(mol K)
Rotational constants (GHz): 0.760, 0.332, 0.266

### O=C(/C=C\[C@@H](O)CO)C1CC1, C8H12O3

23
C8H12O3
H 1.99 -1.74 -0.44
H -1.09 2.94 1.69
C 1.15 -1.06 -0.44
H 0.16 0.97 -1.74
C 0.86 -0.41 0.70
O 0.59 0.34 -2.34
H -0.16 0.32 3.04
H 1.45 -0.61 1.58
H -2.59 0.81 3.36
H -2.75 1.11 1.56
C 0.40 -0.93 -1.75
H 2.33 -0.78 -3.29
H -0.67 -1.10 -1.57
C -0.25 0.55 0.86
C -1.15 2.26 2.53
H 0.82 -2.94 -2.36
H -0.90 2.67 3.49
C -0.68 0.85 2.25
O 2.26 -1.71 -3.06
O -0.79 1.10 -0.09
H 0.28 -1.87 -3.66
C -2.14 1.17 2.45
C 0.90 -1.93 -2.76

Harmonic vibrations (cm^-1): 29, 59, 85, 102, 155, 209, 224, 263, 306, 321, 383, 425, 458, 518, 633, 666, 712, 735, 791, 808, 836, 846, 912, 915, 927, 955, 1007, 1056, 1061, 1096, 1098, 1116, 1127, 1129, 1145, 1208, 1218, 1224, 1237, 1286, 1340, 1385, 1412, 1424, 1444, 1462, 1467, 1500, 1509, 1658, 1714, 3014, 3037, 3102, 3154, 3156, 3161, 3181, 3202, 3248, 3261, 3704, 3808
Zero-point energy: 5.246 eV
Entropy at 298.15 K (vibrations below 60 cm^-1 counted as 60): 440.6 J/(mol K)
Rotational constants (GHz): 3.494, 0.477, 0.453

### CN(CB(O)O)C(=O)CO, C4H10BNO4

20
C4H10BNO4
C -0.45 -1.46 0.06
H 2.76 1.67 0.38
H 0.52 2.54 -0.71
C -1.04 0.31 -1.59
H -0.82 1.34 -1.86
H 0.45 -2.07 -0.00
N -0.15 -0.14 -0.53
H 0.61 -0.44 2.17
O 2.52 2.30 -0.31
B -0.94 -1.40 1.58
O -2.12 -2.01 1.89
H 1.44 1.63 -1.92
H -2.07 0.27 -1.24
H -1.21 -1.92 -0.57
O -0.21 -0.79 2.54
H -0.94 -0.32 -2.47
O 1.67 0.10 0.76
H -2.30 -1.95 2.83
C 0.94 0.51 -0.15
C 1.32 1.81 -0.85

Harmonic vibrations (cm^-1): 50, 65, 78, 116, 152, 193, 221, 265, 299, 364, 385, 432, 473, 490, 588, 613, 621, 657, 798, 820, 825, 867, 999, 1042, 1044, 1121, 1136, 1151, 1161, 1214, 1281, 1296, 1310, 1330, 1418, 1437, 1463, 1465, 1482, 1498, 1510, 1512, 1557, 1687, 3014, 3038, 3042, 3048, 3106, 3120, 3175, 3633, 3684, 3844
Zero-point energy: 4.413 eV
Entropy at 298.15 K (vibrations below 60 cm^-1 counted as 60): 435.8 J/(mol K)
Rotational constants (GHz): 2.337, 0.796, 0.640

### O=Cc1ccc2nc([N+](=O)[O-])[nH]c2c1, C8H5N3O3

19
C8H5N3O3
O -3.67 0.92 -2.22
H 2.15 -0.92 2.34
O 4.04 0.18 -0.85
N -3.66 0.50 -1.06
C 1.47 -0.61 1.56
N -2.11 -0.19 0.69
H 4.05 -0.50 1.04
C 0.11 -0.65 1.78
H 1.65 0.55 -1.65
N -1.25 0.50 -1.28
C 2.01 -0.18 0.33
C -0.72 -0.25 0.73
C -2.34 0.25 -0.51
C 3.48 -0.16 0.16
C -0.17 0.18 -0.49
C 1.20 0.23 -0.72
H -0.32 -0.98 2.72
O -4.62 0.27 -0.37
H -1.29 0.85 -2.22

Harmonic vibrations (cm^-1): 60, 80, 117, 133, 207, 212, 272, 338, 355, 395, 434, 478, 530, 581, 610, 633, 635, 636, 768, 779, 792, 830, 836, 867, 901, 976, 977, 1010, 1019, 1133, 1141, 1196, 1242, 1302, 1308, 1364, 1382, 1427, 1452, 1480, 1542, 1566, 1617, 1624, 1674, 1755, 2943, 3182, 3207, 3220, 3660
Zero-point energy: 3.526 eV
Entropy at 298.15 K (vibrations below 60 cm^-1 counted as 60): 430.9 J/(mol K)
Rotational constants (GHz): 2.166, 0.358, 0.307